One bond to hydrogen stretched or pressed: computed positions (Å) and forces (eV/Å, ±0.009); atoms in the order of the SMILES, hydrogens last

molecule	bond	relaxed length (Å)	length (Å)	force on H, away from its neighbour (eV/Å)	energy above the relaxed shape (eV)
C=C[C@@H](S/C=C/NC(C)=O)C(C)(C)C	C1–H16	1.083	0.952	6.606	0.377
C=C/C=C(/C(=C)C)C(=O)c1ccco1	C2–H17	1.084	1.193	-2.777	0.169

# C=C[C@@H](S/C=C/NC(C)=O)C(C)(C)C

atom	x (Å)	y (Å)	z (Å)	Fx (eV/Å)	Fy (eV/Å)	Fz (eV/Å)
C1	-0.486	0.838	-2.600	-2.961	5.549	0.839
C2	-1.167	1.088	-1.481	-0.084	0.201	-0.012
C3	-1.265	0.131	-0.340	0.042	-0.019	-0.013
S4	-0.331	0.826	1.085	-0.009	-0.001	0.000
C5	1.286	0.815	0.421	-0.024	-0.003	-0.005
C6	2.262	0.116	1.010	0.038	-0.013	0.016
N7	3.592	0.171	0.605	-0.029	-0.009	0.023
C8	4.575	-0.591	1.191	0.029	0.009	-0.017
C9	5.947	-0.420	0.589	-0.016	-0.024	0.010
O10	4.343	-1.356	2.103	-0.005	-0.008	0.012
C11	-2.710	-0.217	0.086	-0.014	0.005	-0.005
C12	-2.681	-1.305	1.158	0.016	0.005	0.019
C13	-3.442	-0.764	-1.141	-0.004	-0.013	0.025
C14	-3.460	1.003	0.618	-0.019	-0.019	0.010
H15	-0.424	1.566	-3.397	-0.058	0.078	0.050
H16	-0.041	0.006	-2.730	3.088	-5.770	-0.900
H17	-1.654	2.048	-1.351	-0.007	-0.022	0.029
H18	-0.760	-0.801	-0.608	-0.001	-0.011	0.004
H19	1.482	1.443	-0.441	0.003	0.006	-0.007
H20	2.091	-0.532	1.857	0.001	0.009	-0.010
H21	3.845	0.791	-0.143	0.005	0.011	-0.013
H22	6.110	0.587	0.211	0.002	0.016	-0.010
H23	6.688	-0.654	1.345	0.005	0.003	0.003
H24	6.061	-1.123	-0.235	-0.003	0.001	-0.001
H25	-3.698	-1.614	1.399	-0.011	0.000	-0.001
H26	-2.136	-2.182	0.804	0.002	0.000	0.002
H27	-2.203	-0.959	2.073	-0.007	-0.003	-0.014
H28	-3.526	-0.014	-1.926	-0.002	0.018	-0.014
H29	-4.448	-1.080	-0.859	0.000	0.001	-0.002
H30	-2.919	-1.627	-1.554	0.004	-0.008	-0.006
H31	-3.537	1.788	-0.133	0.001	0.012	-0.006
H32	-4.474	0.713	0.899	0.021	0.002	-0.005
H33	-2.974	1.420	1.500	-0.003	0.002	0.002

# C=C/C=C(/C(=C)C)C(=O)c1ccco1

atom	x (Å)	y (Å)	z (Å)	Fx (eV/Å)	Fy (eV/Å)	Fz (eV/Å)
C1	-3.012	-0.159	-2.012	0.081	-0.080	-0.060
C2	-1.914	-0.506	-1.326	1.647	-1.634	-1.053
C3	-1.623	0.006	-0.001	0.071	-0.069	-0.022
C4	-0.526	-0.303	0.724	0.020	-0.005	0.007
C5	-0.272	0.231	2.067	0.023	0.002	-0.012
C6	0.822	-0.123	2.760	-0.024	-0.004	-0.007
C7	-1.271	1.191	2.643	-0.003	-0.001	0.015
C8	0.499	-1.245	0.152	-0.002	-0.029	0.008
O9	0.546	-2.418	0.466	-0.002	0.026	-0.001
C10	1.448	-0.652	-0.790	0.002	0.046	0.002
C11	1.582	0.621	-1.270	0.019	-0.062	0.007
C12	2.699	0.598	-2.152	-0.026	-0.004	0.019
C13	3.153	-0.683	-2.138	0.013	-0.029	-0.005
O14	2.409	-1.457	-1.319	0.014	0.019	-0.012
H15	-3.209	-0.556	-2.995	-0.009	0.001	-0.008
H16	-3.735	0.528	-1.594	-0.001	0.011	0.024
H17	-1.140	-1.272	-1.813	-1.807	1.778	1.133
H18	-2.363	0.674	0.425	-0.004	-0.010	-0.023
H19	1.544	-0.830	2.377	-0.004	0.007	0.001
H20	1.000	0.282	3.746	0.003	-0.003	-0.005
H21	-2.251	0.723	2.742	-0.005	0.003	-0.003
H22	-0.950	1.522	3.628	0.000	0.001	0.004
H23	-1.390	2.070	2.008	0.001	-0.002	-0.003
H24	0.951	1.454	-1.019	-0.012	0.018	0.005
H25	3.110	1.415	-2.717	0.009	0.013	-0.015
H26	3.964	-1.178	-2.640	-0.004	0.005	0.006